Conformers of O=C(O)C/C=C/[C@@H](O)S (calculated, isolated molecules, atoms numbered as in the SMILES, hydrogens last, ±0.004 eV)

conformer  shape                                                                                       ΔE (eV)
1          O1-C2-O3-H10 0°; O1-C2-C4-C5 1°; C2-C4-C5-C6 119°; C5-C6-C7-O8 -11°; C6-C7-O8-H16 164°      0.000
2          O1-C2-O3-H10 0°; O1-C2-C4-C5 8°; C2-C4-C5-C6 127°; C5-C6-C7-O8 1°; C6-C7-O8-H16 69°         0.007
3          O1-C2-O3-H10 0°; O1-C2-C4-C5 -127°; C2-C4-C5-C6 118°; C5-C6-C7-O8 1°; C6-C7-O8-H16 72°      0.033
4          O1-C2-O3-H10 0°; O1-C2-C4-C5 15°; C2-C4-C5-C6 131°; C5-C6-C7-O8 126°; C6-C7-O8-H16 167°     0.039
5          O1-C2-O3-H10 -1°; O1-C2-C4-C5 -13°; C2-C4-C5-C6 -131°; C5-C6-C7-O8 124°; C6-C7-O8-H16 167°  0.041

17
O=C(O)C/C=C/[C@@H](O)S conformer 1, 0.000 eV
O 1.61 -1.00 -1.85
C 0.57 -1.60 -1.78
O 0.18 -2.49 -2.72
C -0.45 -1.48 -0.68
C -0.06 -0.48 0.35
C -0.79 0.60 0.63
C -0.40 1.63 1.63
O 0.69 1.17 2.39
S -0.05 3.22 0.80
H 0.88 -2.51 -3.38
H -1.41 -1.24 -1.14
H -0.56 -2.48 -0.25
H 0.87 -0.64 0.88
H -1.71 0.79 0.10
H -1.25 1.87 2.27
H 1.08 1.93 2.83
H 0.81 2.71 -0.09

17
O=C(O)C/C=C/[C@@H](O)S conformer 2, 0.007 eV
O 2.51 1.23 -0.25
C 1.63 2.00 0.02
O 1.85 3.25 0.47
C 0.15 1.72 -0.11
C -0.13 0.30 -0.45
C -0.97 -0.47 0.25
C -1.26 -1.90 -0.09
O -0.55 -2.38 -1.19
S -0.94 -2.87 1.43
H 2.81 3.35 0.51
H -0.22 2.39 -0.89
H -0.34 2.02 0.82
H 0.37 -0.11 -1.32
H -1.48 -0.07 1.12
H -2.32 -2.02 -0.34
H 0.37 -2.45 -0.94
H -1.47 -4.01 0.97

17
O=C(O)C/C=C/[C@@H](O)S conformer 3, 0.033 eV
O -1.36 -1.00 3.08
C -1.59 -0.84 1.91
O -2.60 -0.06 1.46
C -0.83 -1.47 0.77
C -0.34 -0.47 -0.22
C 0.95 -0.27 -0.48
C 1.45 0.74 -1.47
O 0.45 1.48 -2.10
S 2.64 1.79 -0.58
H -3.03 0.30 2.25
H -0.01 -2.04 1.20
H -1.52 -2.17 0.28
H -1.09 0.12 -0.75
H 1.71 -0.86 0.03
H 2.00 0.23 -2.27
H 0.09 2.09 -1.45
H 3.10 2.42 -1.67

17
O=C(O)C/C=C/[C@@H](O)S conformer 4, 0.039 eV
O -0.82 -2.95 0.38
C 0.35 -2.66 0.39
O 1.30 -3.47 0.87
C 0.95 -1.38 -0.16
C -0.08 -0.33 -0.41
C 0.03 0.92 0.02
C -0.98 1.98 -0.26
O -1.37 2.54 0.98
S -0.35 3.25 -1.41
H 0.85 -4.27 1.17
H 1.45 -1.66 -1.08
H 1.72 -1.03 0.53
H -0.96 -0.63 -0.97
H 0.89 1.24 0.61
H -1.83 1.55 -0.79
H -1.86 3.34 0.79
H 0.71 3.57 -0.66